## Conformers, calculated (gas phase, atoms numbered as in the SMILES, hydrogens last, ±0.004 eV)

### C#C[C@]1(P(C)C)[C@H](OC(F)(F)F)COC[C@]1(C=O)CCC(C)(C)C

| conformer | shape | relative energy (eV) |
| --- | --- | --- |
| 1 | C2-C3-P4-C5 43°; C3-C7-O8-C9 133°; C7-O8-C9-F10 -61°; C15-C16-C17-O18 -1°; C15-C16-C19-C20 69°; C2 on C3 equatorial; P4 on C3 axial; O8 on C7 axial; C17 on C16 equatorial; C19 on C16 axial | 0.000 |
| 2 | C2-C3-P4-C5 36°; C3-C7-O8-C9 132°; C7-O8-C9-F10 59°; C15-C16-C17-O18 -143°; C15-C16-C19-C20 51°; C2 on C3 equatorial; P4 on C3 axial; O8 on C7 axial; C17 on C16 equatorial; C19 on C16 axial | 0.101 |
| 3 | C2-C3-P4-C5 45°; C3-C7-O8-C9 134°; C7-O8-C9-F10 59°; C15-C16-C17-O18 -10°; C15-C16-C19-C20 -175°; C2 on C3 equatorial; P4 on C3 axial; O8 on C7 axial; C17 on C16 equatorial; C19 on C16 axial | 0.124 |
| 4 | C2-C3-P4-C5 42°; C3-C7-O8-C9 137°; C7-O8-C9-F10 -62°; C15-C16-C17-O18 1°; C15-C16-C19-C20 54° | 0.256 |

### C#C[C@]1(P(C)C)[C@H](OC(F)(F)F)COC[C@@]1(C=O)CCC(C)(C)C

| conformer | shape | relative energy (eV) |
| --- | --- | --- |
| 1 | C2-C3-P4-C5 -39°; C3-C7-O8-C9 140°; C7-O8-C9-F10 58°; C15-C16-C17-O18 115°; C15-C16-C19-C20 -41°; C2 on C3 axial; P4 on C3 equatorial; O8 on C7 equatorial; C17 on C16 equatorial; C19 on C16 axial | 0.000 |
| 2 | C2-C3-P4-C5 -70°; C3-C7-O8-C9 135°; C7-O8-C9-F10 59°; C15-C16-C17-O18 151°; C15-C16-C19-C20 -58°; C2 on C3 equatorial; P4 on C3 axial; O8 on C7 axial; C17 on C16 axial; C19 on C16 equatorial | 0.058 |
| 3 | C2-C3-P4-C5 -147°; C3-C7-O8-C9 168°; C7-O8-C9-F10 -43°; C15-C16-C17-O18 35°; C15-C16-C19-C20 -148°; C2 on C3 axial; P4 on C3 equatorial; O8 on C7 equatorial; C17 on C16 equatorial; C19 on C16 axial | 0.164 |
| 4 | C2-C3-P4-C5 57°; C3-C7-O8-C9 141°; C7-O8-C9-F10 57°; C15-C16-C17-O18 135°; C15-C16-C19-C20 -51° | 0.221 |

### C#C[C@]1(P(C)C)[C@@H](OC(F)(F)F)COC[C@]1(C=O)CCC(C)(C)C

| conformer | shape | relative energy (eV) |
| --- | --- | --- |
| 1 | C2-C3-P4-C5 32°; C3-C7-O8-C9 -163°; C7-O8-C9-F10 170°; C15-C16-C17-O18 -27°; C15-C16-C19-C20 46°; C2 on C3 axial; P4 on C3 equatorial; O8 on C7 axial; C17 on C16 axial; C19 on C16 equatorial | 0.000 |
| 2 | C2-C3-P4-C5 -162°; C3-C7-O8-C9 -150°; C7-O8-C9-F10 177°; C15-C16-C17-O18 -154°; C15-C16-C19-C20 53°; C2 on C3 axial; P4 on C3 equatorial; O8 on C7 axial; C17 on C16 axial; C19 on C16 equatorial | 0.089 |
| 3 | C2-C3-P4-C5 -64°; C3-C7-O8-C9 -163°; C7-O8-C9-F10 180°; C15-C16-C17-O18 -10°; C15-C16-C19-C20 53° | 0.152 |

### C#C[C@]1(P(C)C)[C@@H](OC(F)(F)F)COC[C@@]1(C=O)CCC(C)(C)C

| conformer | shape | relative energy (eV) |
| --- | --- | --- |
| 1 | C2-C3-P4-C5 -69°; C3-C7-O8-C9 -133°; C7-O8-C9-F10 61°; C15-C16-C17-O18 23°; C15-C16-C19-C20 -60°; C2 on C3 equatorial; P4 on C3 axial; O8 on C7 equatorial; C17 on C16 axial; C19 on C16 equatorial | 0.000 |
| 2 | C2-C3-P4-C5 50°; C3-C7-O8-C9 -140°; C7-O8-C9-F10 63°; C15-C16-C17-O18 142°; C15-C16-C19-C20 -51° | 0.014 |
| 3 | C2-C3-P4-C5 50°; C3-C7-O8-C9 -141°; C7-O8-C9-F10 63°; C15-C16-C17-O18 20°; C15-C16-C19-C20 -52° | 0.048 |
| 4 | C2-C3-P4-C5 162°; C3-C7-O8-C9 -143°; C7-O8-C9-F10 -179°; C15-C16-C17-O18 -11°; C15-C16-C19-C20 -51°; C2 on C3 axial; P4 on C3 equatorial; O8 on C7 axial; C17 on C16 equatorial; C19 on C16 axial | 0.127 |
| 5 | C2-C3-P4-C5 -62°; C3-C7-O8-C9 -107°; C7-O8-C9-F10 115°; C15-C16-C17-O18 -117°; C15-C16-C19-C20 -169°; C2 on C3 equatorial; P4 on C3 axial; O8 on C7 equatorial; C17 on C16 axial; C19 on C16 equatorial | 0.133 |

### C#C[C@]1(P(C)C)CCC[C@@H](N)[C@H](NC)C1

| conformer | shape | relative energy (eV) |
| --- | --- | --- |
| 1 | C2-C3-P4-C5 45°; C9-C10-N11-H30 -68°; C10-C12-N13-C14 158°; hydrogen bond N13-H···N11 2.14 Å | 0.000 |
| 2 | C2-C3-P4-C5 45°; C9-C10-N11-H30 72°; C10-C12-N13-C14 164° | 0.076 |
| 3 | C2-C3-P4-C5 -45°; C9-C10-N11-H30 178°; C10-C12-N13-C14 100° | 0.117 |
| 4 | C2-C3-P4-C5 -45°; C9-C10-N11-H30 176°; C10-C12-N13-C14 166° | 0.118 |
| 5 | C2-C3-P4-C5 166°; C9-C10-N11-H30 -69°; C10-C12-N13-C14 157°; hydrogen bond N13-H···N11 2.10 Å | 0.163 |

### C#CC1(P(C)C)CCCCCC1

| conformer | shape | relative energy (eV) |
| --- | --- | --- |
| 1 | C2-C3-P4-C5 -45° | 0.000 |
| 2 | C2-C3-P4-C5 48° | 0.021 |
| 3 | C2-C3-P4-C5 -47° | 0.025 |
| 4 | C2-C3-P4-C5 51° | 0.081 |
| 5 | C2-C3-P4-C5 -44° | 0.090 |